Reaction enthalpies from bond strengths, calculated (isolated molecules, 298.15 K, bond dissociation enthalpies in kJ/mol, machine-learned potential, ±2 kJ/mol)

CC(=O)NN1CC(C(C)C)CC1=O + Br -> CC(=O)NN1CC(Br)CC1=O + CCC: ΔH 30.7 kJ/mol
  broken: C-C in CC(=O)NN1CC(C(C)C)CC1=O 365.0, Br-H in Br 364.7
  formed: C-Br in CC(=O)NN1CC(Br)CC1=O 287.2, C-H in CCC 411.8

NCCNS(=O)(=O)c1cccc(CN)c1 + N -> NCCNS(=O)(=O)c1cccc(N)c1 + CN: ΔH 22.1 kJ/mol
  broken: C-C in NCCNS(=O)(=O)c1cccc(CN)c1 400.5, N-H in N 448.6
  formed: C-N in NCCNS(=O)(=O)c1cccc(N)c1 439.2, C-H in CN 387.8

CC(=O)C(F)CC(C)C + ClCl -> CC(=O)C(F)CC(C)CCl + Cl: ΔH -119.9 kJ/mol
  broken: C-H in CC(=O)C(F)CC(C)C 425.2, Cl-Cl in ClCl 242.0
  formed: C-Cl in CC(=O)C(F)CC(C)CCl 356.0, H-Cl in Cl 431.1